## Calculated heats of reaction (isolated molecules, 298.15 K, machine-learned potential, ±0.5 kcal/mol)

| reaction | ΔH (kcal/mol) | Gibbs energy of reaction (kcal/mol) |
| --- | --- | --- |
| C=CCN(C)C → C#CCN(C)C + hydrogen, [H][H] | 40.9 | 32.1 |
| Clc1nc(Br)no1 + hydrogen bromide, Br → Brc1noc(Br)n1 + hydrogen chloride, Cl | -0.6 | -0.7 |
| CN(C)C1C=CCCC1Cl → CN(C)C1C=CCC=C1 + hydrogen chloride, Cl | 12.9 | 1.5 |
| CC(S)(Cl)Cl + hydrogen chloride, Cl → CC(S)Cl + chlorine, ClCl | 25.3 | 24.6 |